Bond strengths of CNc1cccnc1, calculated (gas phase, 298.15 K, ±1.9 kJ/mol)

bond: radicals formed; bond dissociation enthalpy (kJ/mol)
C-N: [CH3] + [NH]c1cccnc1; 303.1
C-N: C[NH] + [c]1cccnc1; 421.4
C-H: [CH2]Nc1cccnc1 + [H]; 382.6
N-H: C[N]c1cccnc1 + [H]; 371.1
C-H: CNc1[c]ccnc1 + [H]; 469.2
C-H: CNc1c[c]cnc1 + [H]; 471.1
C-H: CNc1cc[c]nc1 + [H]; 453.5
C-H: CNc1[c]nccc1 + [H]; 442.7